## Enthalpies of isomers (calculated, isolated molecules, 298.15 K, from a machine-learned potential, ±0.2 kcal/mol)

### C10H14N2O

{"isomer": "NC[C@H](Cc1ccncc1)[C@@H]1CO1", "relative_enthalpy_kcal_per_mol": 0.1}
{"isomer": "NC[C@H](Cc1ccncc1)[C@H]1CO1", "relative_enthalpy_kcal_per_mol": 0.0}

### C10H20O2

{"isomer": "COCO[C@H]1CCCC[C@H](C)C1", "relative_enthalpy_kcal_per_mol": 0.2}
{"isomer": "COCO[C@H]1CCCC[C@@H](C)C1", "relative_enthalpy_kcal_per_mol": 0.0}